Distorted molecules: calculated forces (eV/Å, ±0.009) and positions (Å); atoms in the order of the SMILES, hydrogens last

## O=[N+]([O-])CC(=S)OCCc1ccccc1

Energy above the relaxed shape: 0.564 eV

atom Fx Fy Fz x y z
O1 0.108 0.632 -0.197 -2.835 -0.021 -1.696
N2 0.177 -0.415 0.909 -2.843 0.245 -0.507
O3 -0.372 -0.830 -0.819 -2.501 1.295 0.044
C4 1.838 4.553 4.053 -3.243 -0.912 0.394
C5 -1.495 -0.660 0.321 -1.984 -1.439 1.102
S6 0.072 0.217 -0.115 -2.078 -2.153 2.569
O7 1.903 -0.039 -0.517 -0.973 -1.367 0.312
C8 -0.927 0.798 -0.048 0.348 -1.886 0.764
C9 1.655 0.990 1.635 1.337 -1.503 -0.314
C10 -1.039 -2.063 -0.964 1.527 0.032 -0.378
C11 -0.702 0.314 -0.752 0.699 0.768 -1.231
C12 0.213 -0.108 0.888 0.802 2.155 -1.313
C13 -0.537 -0.856 -0.593 1.727 2.801 -0.469
C14 1.154 0.578 0.242 2.534 2.051 0.369
C15 0.887 1.157 1.156 2.464 0.652 0.384
H16 0.486 -0.826 -1.210 -3.874 -0.442 1.210
H17 -1.894 -2.881 -2.243 -3.691 -1.592 -0.172
H18 0.051 -0.332 0.146 0.219 -2.952 0.869
H19 -0.009 -0.318 -0.612 0.552 -1.419 1.749
H20 -0.377 -0.487 -0.790 1.063 -1.873 -1.269
H21 -1.070 0.526 -0.458 2.321 -1.983 -0.007
H22 0.624 0.086 0.549 -0.071 0.283 -1.862
H23 0.226 -0.154 -0.001 0.117 2.729 -1.930
H24 0.141 0.707 0.115 1.804 3.859 -0.514
H25 -0.791 -0.574 -0.345 3.321 2.581 0.953
H26 -0.323 -0.014 -0.348 3.142 0.115 1.055

## O=C(/C=C\c1ccc([N+](=O)[O-])cc1)OCS

Energy above the relaxed shape: 0.484 eV

atom Fx Fy Fz x y z
O1 0.261 -0.586 0.678 -1.818 3.195 -0.958
C2 -0.532 0.043 -0.788 -1.628 2.171 -0.326
C3 1.373 -0.931 -0.861 -1.419 2.112 1.144
C4 -1.361 0.502 0.256 -0.607 1.240 1.796
C5 0.934 0.806 -2.789 0.154 0.092 1.344
C6 -0.787 -0.158 1.734 0.929 0.187 0.138
C7 1.322 -0.045 -1.722 1.686 -0.893 -0.243
C8 -1.584 1.229 -0.154 1.705 -2.072 0.506
N9 1.308 0.831 -0.051 2.418 -3.222 0.019
O10 -0.891 -2.145 1.919 2.437 -4.212 0.680
O11 0.258 0.906 -1.672 3.108 -3.118 -0.967
C12 1.356 -2.779 -0.002 0.896 -2.158 1.635
C13 -0.715 0.802 1.552 0.163 -1.091 2.033
O14 0.069 0.234 0.066 -1.680 0.945 -0.909
C15 0.356 0.046 -0.387 -1.872 0.955 -2.325
S16 -0.980 0.666 0.613 -0.346 1.391 -3.274
H17 -0.290 0.451 0.684 -1.858 2.950 1.621
H18 -0.013 0.346 0.541 -0.598 1.322 2.864
H19 0.165 -0.117 -0.224 0.922 1.122 -0.399
H20 -0.627 -0.219 1.008 2.305 -0.821 -1.172
H21 -0.156 1.044 -0.431 0.915 -3.126 2.189
H22 -0.135 -0.312 -0.026 -0.376 -1.108 2.971
H23 -0.050 0.100 0.223 -2.099 -0.070 -2.614
H24 0.421 -0.182 0.017 -2.699 1.628 -2.584
H25 0.299 -0.530 -0.188 -0.556 2.722 -3.074

## C=CCCN(C)/C=C\O

Energy above the relaxed shape: 1.343 eV

atom Fx Fy Fz x y z
C1 0.942 -3.332 -3.079 -0.009 -2.463 0.218
C2 -1.737 1.703 3.016 0.992 -1.930 -0.503
C3 1.493 -0.557 -1.019 1.540 -0.562 -0.196
C4 -0.125 -1.801 1.555 0.862 0.242 0.852
N5 -1.739 -0.950 -0.157 -0.422 0.665 0.450
C6 -0.896 4.191 1.214 -1.245 1.091 1.534
C7 -1.811 -2.427 -2.633 -0.400 1.574 -0.605
C8 -0.009 -4.790 1.690 -0.839 1.294 -1.853
O9 0.669 1.875 2.372 -1.212 -0.062 -2.241
H10 -0.994 1.111 1.645 -0.533 -2.019 0.978
H11 0.323 1.787 0.771 -0.322 -3.526 -0.099
H12 1.108 -1.132 -1.847 1.404 -2.491 -1.252
H13 -0.272 0.075 0.170 1.638 -0.003 -1.137
H14 -0.032 -0.211 -0.017 2.587 -0.661 0.120
H15 1.012 1.339 0.313 1.467 1.060 1.126
H16 0.062 0.420 -1.058 0.756 -0.355 1.809
H17 -0.021 -0.375 -0.589 -1.299 0.434 2.406
H18 1.780 -1.146 0.388 -2.297 1.463 1.203
H19 -0.774 -1.951 -0.849 -0.791 2.121 2.014
H20 1.159 3.903 1.071 -0.183 2.537 -0.472
H21 -0.041 1.556 -1.459 -0.811 1.892 -2.687
H22 -0.094 0.711 -1.495 -1.150 -0.558 -1.364

## CSCC(=O)N(C)CO

Energy above the relaxed shape: 0.159 eV

atom Fx Fy Fz x y z
C1 -0.005 -0.006 0.004 -2.029 0.117 -1.876
S2 0.004 0.006 0.002 -0.525 1.109 -1.865
C3 0.000 0.013 -0.017 0.689 -0.196 -1.544
C4 0.004 -0.027 -0.028 0.423 -0.933 -0.244
O5 0.003 0.019 -0.002 -0.094 -2.039 -0.288
N6 0.072 0.101 0.140 0.765 -0.327 0.930
C7 -0.061 -0.005 0.004 0.382 -0.969 2.178
C8 1.344 0.192 1.890 1.140 1.063 1.039
O9 0.107 -0.048 0.061 0.051 1.916 1.280
H10 -0.006 0.005 -0.001 -2.849 0.802 -2.074
H11 0.003 -0.002 0.005 -2.184 -0.375 -0.920
H12 0.002 -0.004 -0.005 -1.979 -0.629 -2.666
H13 0.007 -0.004 0.005 1.664 0.284 -1.576
H14 -0.001 0.000 0.004 0.634 -0.937 -2.337
H15 -0.002 -0.007 -0.004 0.133 -2.003 1.975
H16 0.016 0.013 0.001 1.215 -0.919 2.876
H17 0.025 -0.013 -0.012 -0.480 -0.465 2.617
H18 -1.584 -0.235 -2.105 1.862 1.172 1.986
H19 0.053 0.017 0.059 1.688 1.363 0.148
H20 0.024 -0.014 -0.006 -0.437 1.974 0.448

## NC(=O)[C@@H]1CO[C@H](OO)C1

Energy above the relaxed shape: 0.576 eV

atom Fx Fy Fz x y z
N1 2.474 0.714 0.021 -0.520 1.532 1.397
C2 -8.318 0.372 2.607 -1.431 0.755 0.903
O3 4.681 -0.556 -1.825 -2.682 0.873 1.366
C4 0.955 -0.521 -0.774 -1.187 -0.262 -0.117
C5 0.107 -0.188 -0.127 -0.276 -1.378 0.439
O6 0.009 0.000 0.009 0.797 -1.542 -0.502
C7 0.005 -0.024 -0.061 0.990 -0.319 -1.145
O8 -0.008 -0.011 0.016 1.714 0.573 -0.315
O9 0.010 0.030 0.003 3.014 -0.015 -0.098
C10 0.131 -0.158 -0.213 -0.388 0.293 -1.313
H11 -0.285 -0.144 -0.065 -0.721 2.203 2.115
H12 0.309 0.255 0.153 0.419 1.426 1.053
H13 -0.028 0.229 0.231 -2.135 -0.674 -0.448
H14 -0.004 0.018 0.011 -0.781 -2.335 0.517
H15 -0.010 -0.012 0.007 0.128 -1.106 1.415
H16 -0.003 0.007 0.017 1.559 -0.507 -2.052
H17 -0.005 -0.016 0.006 2.770 -0.846 0.335
H18 0.005 0.009 -0.009 -0.812 -0.060 -2.249
H19 -0.023 -0.003 -0.003 -0.347 1.379 -1.340

## O=C(Cc1ccco1)[C@@H](O)C(F)(F)F

Energy above the relaxed shape: 5.157 eV

atom Fx Fy Fz x y z
O1 0.719 0.606 0.323 1.216 -2.249 1.032
C2 4.436 -2.381 -4.920 0.778 -1.126 0.824
C3 2.796 -0.238 2.073 1.451 -0.242 -0.297
C4 1.621 -1.868 0.982 0.482 0.272 -1.298
C5 8.052 5.265 8.556 -0.042 1.464 -1.627
C6 -10.090 -2.799 -9.512 -0.810 1.317 -2.596
C7 7.225 7.784 9.419 -1.015 -0.091 -2.907
O8 -2.375 -0.541 -1.905 -0.023 -0.693 -2.044
C9 -4.543 2.347 5.421 -0.445 -0.827 1.353
O10 -7.676 6.998 -1.545 -0.970 -1.910 2.096
C11 -6.587 -1.467 -3.633 -0.217 0.424 2.385
F12 -0.826 -1.833 1.162 -1.363 0.850 2.974
F13 5.091 -2.058 5.825 0.647 0.142 3.169
F14 2.589 4.215 -3.931 0.075 1.488 1.799
H15 -2.636 1.721 0.678 2.389 -0.924 -0.698
H16 -0.730 -0.952 -1.253 1.947 0.608 0.308
H17 -1.914 -2.651 -1.453 0.465 2.465 -1.119
H18 1.683 -0.387 0.730 -1.593 1.987 -3.080
H19 -3.900 -5.403 -6.887 -1.375 -0.602 -3.572
H20 -0.696 0.246 -1.490 -1.214 -0.434 0.754
H21 7.765 -6.603 1.360 -0.314 -2.419 2.198

## CC/C=C/C=C\C=C/CC#N

Energy above the relaxed shape: 2.473 eV

atom Fx Fy Fz x y z
C1 2.463 -3.877 0.450 -3.044 -3.156 1.411
C2 2.573 -7.311 0.253 -1.997 -2.210 2.013
C3 2.395 9.154 -3.875 -1.918 -1.093 1.287
C4 -3.600 -0.655 -0.194 -0.732 -0.537 0.730
C5 1.149 -3.321 2.581 -0.802 0.740 -0.060
C6 2.078 2.766 -2.901 0.269 1.265 -0.606
C7 -3.333 5.638 -1.298 1.644 0.641 -0.820
C8 -0.975 0.198 -0.404 2.654 1.245 -1.437
C9 2.754 -0.812 -0.110 2.643 2.554 -2.168
C10 -5.295 -4.434 -3.127 3.711 3.425 -1.604
N11 4.745 4.324 2.712 4.444 4.133 -1.177
H12 0.069 2.130 -1.356 -3.092 -4.173 2.035
H13 -0.198 0.475 1.398 -2.813 -3.439 0.334
H14 -2.380 1.048 0.025 -3.970 -2.720 1.456
H15 -1.980 0.597 -0.625 -0.918 -2.717 2.055
H16 -1.191 0.746 3.030 -2.094 -2.120 3.019
H17 1.060 -1.529 -0.146 -2.788 -0.330 1.274
H18 0.110 0.166 0.006 0.157 -1.156 0.736
H19 -1.546 0.951 -0.104 -1.683 1.274 0.055
H20 0.721 -2.164 0.862 0.077 2.327 -1.082
H21 0.890 -4.700 2.345 1.823 -0.190 -0.352
H22 1.370 -0.293 -0.218 3.534 0.675 -1.446
H23 0.324 -0.167 0.174 2.834 2.419 -3.238
H24 -2.201 1.069 0.521 1.760 3.077 -2.157

## C[C@@H](N)CF

Energy above the relaxed shape: 4.894 eV

atom Fx Fy Fz x y z
C1 5.249 7.329 -0.415 0.982 -0.927 -0.327
C2 1.909 -5.875 2.554 -0.348 -0.135 -0.218
N3 0.123 14.886 0.042 -0.954 -0.910 1.035
C4 -3.137 2.858 10.999 -0.103 1.249 -0.086
F5 -0.332 -1.061 -0.270 -1.320 2.031 -0.012
H6 -0.784 -1.201 -0.417 1.183 -1.945 -0.497
H7 -2.342 -1.333 -1.722 1.787 -0.536 0.534
H8 -1.181 -2.785 2.054 1.552 -0.176 -1.271
H9 -2.149 -0.545 -0.425 -0.624 -0.247 -1.246
H10 -0.495 -1.470 0.497 -1.812 -0.380 1.146
H11 -0.617 -11.305 -2.725 -0.907 -1.733 0.816
H12 4.543 3.370 -7.339 0.286 1.664 -0.810
H13 -0.789 -2.868 -2.834 0.414 1.852 0.969